Bonds broken and formed (computed, gas phase, 298.15 K, bond dissociation enthalpies in kcal/mol, ±0.5 kcal/mol)

CC(=O)C=NOC(C)=O + Br (hydrogen bromide) → CBr (bromomethane) + CC(=O)ON=CC=O
Broken: C-C in CC(=O)C=NOC(C)=O 89.0, Br-H in Br (hydrogen bromide) 87.2
Formed: C-Br in CBr (bromomethane) 70.2, C-H in CC(=O)ON=CC=O 93.0
ΔH = 176.2 - 163.2 = 13.0 kcal/mol